**Computed reaction energies (isolated molecules, 298.15 K, from a machine-learned potential, ±0.6 kcal/mol)**

reaction	ΔH (kcal/mol)	Gibbs energy of reaction (kcal/mol)
CC(C)C=CCC(=O)O + Cl (hydrogen chloride) ⇌ CC(C)CC(Cl)CC(=O)O	-15.7	-4.4
CC(C)C=CCC(=O)O + C=CC=C (1,3-butadiene) ⇌ CC(C)C1CC=CCC1CC(=O)O	-37.5	-21.7
CC(C)C=CCC(=O)O + C (methane) ⇌ C=CCC(=O)O + CC(C)C (isobutane)	4.9	3.5
CC(C)C=CCC(=O)O + Br (hydrogen bromide) ⇌ CC(C)CC(Br)CC(=O)O	-17.6	-6.2